Castle cut from different solids and heated, 1.5 ps at each temperature, calculated

cut from	atoms	300 K	700 K	1100 K	1600 K	2200 K
zinc oxide	Zn24O24	loses its shape without heat	loses its shape without heat	loses its shape without heat	loses its shape without heat	loses its shape without heat
silicon carbide	C40H100Si38	holds its shape	holds its shape	holds its shape	holds its shape	holds its shape
gallium nitride	Ga10N10	loses its shape without heat	loses its shape without heat	loses its shape without heat	loses its shape without heat	loses its shape without heat
copper chloride	Cu19Cl19	loses its shape without heat	loses its shape without heat	loses its shape without heat	loses its shape without heat	loses its shape without heat
germanium	Ge75H104	holds its shape	holds its shape	holds its shape	holds its shape	holds its shape
zinc sulfide	Zn22S22	loses its shape without heat	loses its shape without heat	loses its shape without heat	loses its shape without heat	loses its shape without heat
table salt	Na21Cl21	loses its shape without heat	loses its shape without heat	loses its shape without heat	loses its shape without heat	loses its shape without heat
silicon	H90Si70	holds its shape	holds its shape	holds its shape	holds its shape	bends but holds
potassium bromide	K35Br35	bends but holds	bends but holds	bends but holds	loses its order	loses its order
lithium fluoride	Li27F27	loses its shape without heat	loses its shape without heat	loses its shape without heat	loses its shape without heat	loses its shape without heat
gold	Au64	loses its shape without heat	loses its shape without heat	loses its shape without heat	loses its shape without heat	loses its shape without heat
magnesium oxide	Mg26O26	loses its shape without heat	loses its shape without heat	loses its shape without heat	loses its shape without heat	loses its shape without heat


Dumbbell cut from silicon carbide, C22H54Si21, heated, 1.5 ps at each temperature

temperature (K)  bonds left from before heating  pieces  outcome
300              100%                            1       holds its shape
700              100%                            1       holds its shape
1100             100%                            1       holds its shape
1600             100%                            1       holds its shape
2200             100%                            1       bends but holds


Octopus cut from gold, Au38

Root-mean-square spreads of the atoms along three axes (Å): as cut 5.2 × 3.6 × 2.4, relaxed 3.0 × 2.2 × 2.0

Energy released: 35.3 eV, error not measured

As cut (Å):
Au -10.12 -4.00 -6.07
Au -8.11 -4.08 -4.05
Au -8.09 -2.03 -6.06
Au -8.11 -2.00 -2.04
Au -6.07 -2.05 -0.02
Au -6.08 2.06 0.01
Au -6.06 4.03 2.03
Au -4.04 0.03 -0.01
Au -4.05 2.05 2.01
Au -4.05 8.09 -4.05
Au -2.05 -1.99 -0.02
Au -2.03 0.00 -2.03
Au -2.01 -0.00 2.03
Au -2.05 2.03 0.00
Au -2.02 6.04 0.00
Au -2.04 8.08 -1.99
Au -0.00 -2.00 -2.03
Au 0.00 0.04 -0.00
Au -0.02 2.02 -2.02
Au 0.03 2.00 2.02
Au -0.01 4.05 -0.01
Au 2.00 -2.00 -0.01
Au 2.02 0.02 -2.02
Au 2.00 2.06 0.03
Au 2.02 6.10 -0.01
Au 2.02 8.08 -2.01
Au 4.06 0.03 0.01
Au 4.05 2.05 2.08
Au 4.05 8.06 -4.04
Au 4.08 10.10 -6.08
Au 6.08 -2.06 -0.01
Au 6.05 2.03 -0.01
Au 6.09 4.05 -2.00
Au 6.11 4.06 2.01
Au 8.10 -4.04 -4.03
Au 8.07 -2.01 -6.06
Au 8.09 -2.04 -2.02
Au 8.08 4.06 -4.04

Relaxed (Å):
Au (-2.90, 1.31, -5.04); Au (-2.45, 3.54, -3.48); Au (-1.21, 3.29, -5.89); Au (-3.72, 3.86, -1.19); Au (-3.96, 1.46, -2.50); Au (-3.95, 1.51, 0.25); Au (-4.22, 3.94, 1.48); Au (-3.58, -0.85, -0.98); Au (-2.54, 2.07, 2.49); Au (-3.34, 6.17, 0.19); Au (-1.00, -1.68, -1.05); Au (-2.20, -0.66, -3.37); Au (-1.86, -0.26, 1.19); Au (-1.51, 1.09, -1.24); Au (-1.53, 4.25, 0.83); Au (-1.54, 5.62, -1.73); Au (0.49, -1.10, -3.33); Au (0.88, -0.49, 0.84); Au (-0.38, 1.59, -3.90); Au (-0.17, 1.96, 1.28); Au (-0.11, 3.30, -1.49); Au (1.55, -2.33, -1.15); Au (2.15, 0.76, -4.48); Au (1.24, 0.91, -1.61); Au (1.19, 4.36, 0.72); Au (1.26, 5.60, -1.82); Au (3.58, -0.32, -0.34); Au (2.44, 1.84, 0.82); Au (1.98, 3.26, -3.46); Au (-0.14, 4.88, -4.01); Au (2.86, -2.43, 1.23); Au (4.98, 2.04, -0.07); Au (3.26, 3.89, -1.19); Au (3.82, 4.09, 1.42); Au (5.28, -2.95, -3.36); Au (3.30, -1.23, -3.09); Au (4.22, -2.88, -1.01); Au (3.84, 1.49, -2.46)


Octopus cut from potassium bromide, K28Br28

Root-mean-square spreads of the atoms along three axes (Å): as cut 6.2 × 5.5 × 2.7, relaxed 5.4 × 4.1 × 2.0

Energy released: 27.3 eV, ±2%

As cut (Å):
Br -12.78 3.22 -6.40
K -9.59 -3.19 -6.40
Br -9.58 -3.22 -3.19
K -9.61 -3.19 -0.02
K -9.59 3.19 -6.42
Br -9.62 3.20 -3.20
K -9.59 3.21 -0.02
Br -6.39 -9.55 -6.38
K -6.39 -9.57 -3.21
Br -6.38 -3.19 0.03
Br -6.38 3.21 0.00
K -3.20 -9.61 -6.42
Br -3.17 -9.60 -3.21
K -3.19 -9.56 0.00
Br -3.20 -6.37 0.04
Br -3.19 -3.19 -3.23
K -3.16 -3.18 -0.00
K -3.18 0.01 -3.21
Br -3.19 0.01 -0.02
Br -3.22 3.20 -3.18
K -3.18 3.19 -0.02
Br -3.21 6.39 0.01
K -3.21 9.60 -6.40
Br -3.19 9.61 -3.21
K -3.17 9.61 0.03
K 0.02 -3.18 -3.17
Br -0.00 -3.16 0.01
Br 0.02 -0.03 -3.19
K 0.04 0.01 -0.00
Br 0.01 -0.01 3.20
K 0.02 3.20 -3.21
Br 0.00 3.21 0.00
K 0.00 6.38 -0.02
K 3.20 -9.60 -6.37
Br 3.17 -9.57 -3.21
K 3.16 -9.59 0.01
Br 3.20 -6.37 -0.01
K 3.21 -3.19 -0.00
K 3.21 -0.01 -3.24
Br 3.22 -0.01 -0.01
K 3.21 3.18 -0.01
Br 3.22 6.39 -0.03
K 3.19 6.38 3.21
K 3.21 9.60 -6.36
Br 3.23 9.61 -3.17
K 3.23 9.62 -0.01
Br 3.22 9.58 3.16
Br 3.17 12.80 -6.36
Br 6.43 -3.20 0.01
Br 6.42 3.22 0.07
K 9.60 -3.21 -6.42
Br 9.59 -3.19 -3.18
K 9.60 -3.22 0.02
K 9.61 3.21 -6.42
Br 9.59 3.18 -3.18
K 9.62 3.20 -0.02

Relaxed (Å):
Br -9.46 -1.06 -8.86
K -8.19 -1.52 -6.12
Br -9.20 -1.68 -3.11
K -8.37 1.18 -2.23
K -10.02 1.72 -8.04
Br -8.39 1.69 -5.44
K -5.48 1.29 -4.46
Br -4.92 -1.99 -5.25
K -6.49 -2.95 -2.54
Br -5.00 -0.36 -1.63
Br -6.17 3.52 -2.15
K -3.09 -4.80 -4.67
Br -1.57 -7.45 -3.69
K 0.41 -5.50 -2.18
Br -4.29 -4.98 -1.72
Br -0.60 -3.02 -3.90
K -2.64 -2.52 -0.61
K -2.21 -0.41 -4.02
Br -1.12 0.26 -0.83
Br -2.69 2.68 -4.23
K -3.59 2.32 -0.74
Br -1.53 4.83 -0.80
K -0.33 4.05 -5.92
Br -1.75 6.69 -5.05
K -3.85 5.46 -3.12
K 1.56 -1.36 -1.93
Br 0.27 -3.31 0.36
Br 0.79 0.73 -5.00
K 1.26 -0.33 1.47
Br 2.29 2.13 3.09
K 0.05 2.67 -2.50
Br 2.62 1.60 -1.09
K 1.50 4.35 0.85
K -3.84 -8.12 -1.58
Br -2.53 -10.60 -0.52
K 0.06 -9.62 -1.75
Br 2.04 -7.56 -0.52
K 3.10 -4.77 0.36
K 3.59 2.01 -4.10
Br 4.12 -1.72 0.43
K 4.90 1.38 1.20
Br 4.62 4.57 0.84
K 4.87 3.87 4.10
K 0.10 7.04 -2.56
Br 2.05 7.43 -0.19
K 4.68 7.87 1.59
Br 6.06 6.73 4.10
Br 2.10 4.82 -3.90
Br 3.18 -3.99 -2.89
Br 7.35 2.37 2.83
K 2.22 -2.22 -5.44
Br 4.89 -0.68 -4.80
K 5.67 -2.23 -2.27
K 4.44 6.15 -1.89
Br 6.92 7.49 -0.60
K 7.66 5.34 1.70


Skateboard cut from diamond, C27H36, heated, 1.5 ps at each temperature

temperature (K),bonds left from before heating,pieces,outcome
300,100%,1,holds its shape
700,100%,1,holds its shape
1100,100%,1,holds its shape
1600,100%,1,holds its shape
2200,100%,1,holds its shape


Stick-man cut from silver, Ag36

Root-mean-square spreads of the atoms along three axes (Å): as cut 7.2 × 2.7 × 1.1, relaxed 5.2 × 1.8 × 1.4

Energy released: 14.1 eV, error not measured

As cut (Å):
Ag -6.14 -2.00 -8.13
Ag -6.12 0.03 -6.08
Ag -4.07 -2.06 -6.07
Ag -4.04 -2.06 6.08
Ag -4.01 -0.03 -8.10
Ag -4.06 -0.01 -4.07
Ag -2.01 -2.01 -4.04
Ag -2.07 -2.02 -0.00
Ag -2.03 -2.03 4.06
Ag -2.03 -2.06 8.12
Ag -2.02 -2.06 12.19
Ag -2.00 0.01 -2.03
Ag -2.01 0.01 2.08
Ag -1.98 0.02 6.13
Ag -2.03 0.00 10.14
Ag -2.02 -0.03 14.19
Ag -2.01 2.05 12.15
Ag -0.02 -2.04 -2.04
Ag -0.02 -2.04 2.01
Ag 0.03 -2.05 6.08
Ag 0.00 -2.07 10.17
Ag -0.00 -2.03 14.18
Ag 0.01 0.02 -4.04
Ag 0.00 0.02 0.00
Ag -0.02 -0.02 4.04
Ag 0.02 0.01 8.16
Ag -0.02 -0.01 12.17
Ag 2.06 -2.04 -8.10
Ag 2.02 -2.05 -4.04
Ag 2.05 -1.99 8.11
Ag 2.02 0.03 -6.05
Ag 1.99 0.01 -2.04
Ag 4.03 -2.04 10.15
Ag 4.06 -0.01 -8.12
Ag 4.06 0.00 8.14
Ag 6.11 0.02 10.14

Relaxed (Å):
Ag (-0.48, -0.99, -6.17); Ag (-4.39, 0.79, -4.39); Ag (-1.05, -2.61, -4.01); Ag (-4.12, -0.96, 4.80); Ag (-3.07, -1.35, -5.47); Ag (-2.94, -0.83, -2.71); Ag (-0.83, -1.86, -1.35); Ag (-1.63, -2.61, 1.25); Ag (-2.02, -2.65, 4.05); Ag (-2.35, -1.88, 6.67); Ag (-2.53, -1.47, 9.63); Ag (-2.83, -0.42, 0.01); Ag (-2.37, -0.27, 2.71); Ag (-1.98, 0.65, 5.30); Ag (-1.66, 0.38, 7.97); Ag (-1.14, 0.99, 10.55); Ag (-0.03, 2.41, 8.39); Ag (1.09, -2.71, 0.36); Ag (0.44, -2.05, 2.93); Ag (0.25, -2.48, 5.63); Ag (-0.25, -2.39, 8.33); Ag (-0.11, -1.54, 11.03); Ag (-0.88, 0.89, -1.63); Ag (-0.22, -0.11, 0.95); Ag (0.15, 0.62, 3.61); Ag (0.59, 0.42, 6.35); Ag (1.09, 0.02, 9.12); Ag (-1.68, 0.87, -4.40); Ag (1.44, -2.81, -2.51); Ag (2.31, -0.90, 4.57); Ag (0.61, -0.42, -3.62); Ag (1.59, -0.36, -1.06); Ag (2.06, -2.62, 9.71); Ag (0.63, 1.43, -5.66); Ag (2.37, -1.52, 7.20); Ag (1.67, -4.15, 7.39)